**Geometry and vibrations (computed, isolated molecules, Å, at the energy minimum)**

C=CCOCOCCl, C5H9ClO2

Harmonic vibrations (cm^-1): 38, 42, 82, 102, 199, 230, 345, 410, 446, 470, 607, 666, 707, 922, 950, 956, 962, 993, 1018, 1027, 1085, 1152, 1183, 1212, 1290, 1309, 1316, 1345, 1361, 1385, 1439, 1463, 1504, 1508, 1524, 1694, 3045, 3070, 3100, 3109, 3135, 3144, 3164, 3188, 3239
Zero-point energy: 366 kJ/mol
Entropy at 298.15 K (vibrations below 60 cm^-1 counted as 60): 401.9 J/(mol K)
Rotational constants (GHz): 5.475, 0.654, 0.639

17
C5H9ClO2
C 1.415 -1.551 -1.905
C 0.574 -0.523 -1.996
C -0.608 -0.343 -1.099
O -0.555 0.903 -0.399
C 0.406 0.929 0.607
O 0.046 0.123 1.715
C -1.095 0.549 2.363
Cl -0.809 2.039 3.342
H 2.252 -1.658 -2.580
H 1.278 -2.319 -1.155
H 0.727 0.246 -2.744
H -0.683 -1.172 -0.392
H -1.528 -0.297 -1.679
H 1.361 0.527 0.272
H 0.499 1.969 0.915
H -1.388 -0.222 3.063
H -1.894 0.801 1.673

COC(=O)c1ccc(N(C)C)[nH]1, C8H12N2O2

Harmonic vibrations (cm^-1): 34, 64, 103, 109, 150, 160, 195, 226, 236, 269, 303, 340, 387, 417, 484, 516, 554, 618, 627, 700, 766, 784, 804, 871, 933, 961, 1020, 1044, 1062, 1080, 1124, 1160, 1181, 1185, 1218, 1228, 1237, 1281, 1341, 1363, 1446, 1452, 1464, 1476, 1484, 1495, 1496, 1504, 1509, 1510, 1518, 1568, 1628, 1748, 2976, 2984, 3064, 3095, 3099, 3140, 3143, 3144, 3177, 3261, 3274, 3665
Zero-point energy: 523 kJ/mol
Entropy at 298.15 K (vibrations below 60 cm^-1 counted as 60): 459.3 J/(mol K)
Rotational constants (GHz): 2.752, 0.453, 0.397

24
C8H12N2O2
C 4.119 -0.089 -2.288
O 2.713 0.106 -2.119
C 2.285 -0.049 -0.856
O 3.014 -0.335 0.072
C 0.859 0.163 -0.720
C -0.145 0.481 -1.606
C -1.355 0.539 -0.874
C -1.045 0.261 0.451
N -1.847 0.246 1.588
C -3.237 0.553 1.310
C -1.708 -0.942 2.419
N 0.292 0.031 0.528
H 4.676 0.630 -1.692
H 4.308 0.062 -3.344
H 4.403 -1.094 -1.987
H -0.015 0.639 -2.662
H -2.334 0.750 -1.262
H -3.718 -0.213 0.689
H -3.773 0.623 2.254
H -3.305 1.511 0.800
H -2.083 -1.841 1.915
H -0.667 -1.106 2.686
H -2.269 -0.793 3.339
H 0.835 -0.134 1.357

NS(=O)(=O)[C@H]1C[C@H]1S(=O)(=O)[C@H]1Cc2[nH]ccc2CN1, C10H15N3O4S2

Harmonic vibrations (cm^-1): 47, 59, 71, 100, 114, 124, 157, 186, 203, 221, 247, 254, 284, 286, 323, 347, 353, 389, 414, 468, 471, 478, 491, 516, 537, 549, 584, 613, 636, 638, 650, 657, 683, 713, 717, 730, 752, 852, 853, 889, 903, 917, 928, 939, 974, 987, 1017, 1029, 1046, 1082, 1084, 1115, 1116, 1121, 1129, 1145, 1189, 1190, 1195, 1220, 1224, 1239, 1258, 1271, 1314, 1328, 1332, 1351, 1368, 1375, 1404, 1416, 1457, 1488, 1495, 1507, 1518, 1528, 1542, 1602, 1649, 2959, 3048, 3060, 3065, 3123, 3148, 3163, 3194, 3243, 3247, 3272, 3469, 3562, 3634, 3652
Zero-point energy: 703 kJ/mol
Entropy at 298.15 K (vibrations below 60 cm^-1 counted as 60): 547.9 J/(mol K)
Rotational constants (GHz): 0.485, 0.337, 0.251

34
C10H15N3O4S2
N -1.348 -1.728 3.000
S -2.089 -1.111 1.706
O -3.425 -0.809 2.100
O -1.836 -1.984 0.602
C -1.381 0.469 1.304
C -0.656 1.306 2.311
C 0.043 0.881 1.046
S 1.529 -0.063 1.213
O 1.276 -1.155 2.127
O 2.560 0.885 1.532
C 1.998 -0.805 -0.403
C 0.825 -1.529 -1.043
C 0.004 -0.498 -1.732
N -1.333 -0.578 -2.000
C -1.755 0.602 -2.551
C -0.670 1.442 -2.653
C 0.451 0.734 -2.132
C 1.849 1.190 -1.878
N 2.644 0.096 -1.306
H -0.342 -1.821 2.890
H -1.647 -1.301 3.863
H -2.091 0.968 0.656
H -0.922 2.345 2.423
H -0.337 0.800 3.212
H 0.155 1.622 0.268
H 2.738 -1.519 -0.033
H 0.248 -2.069 -0.294
H 1.230 -2.257 -1.748
H -1.926 -1.318 -1.665
H -2.780 0.744 -2.843
H -0.680 2.435 -3.069
H 2.339 1.501 -2.802
H 1.841 2.064 -1.212
H 3.488 0.459 -0.887

NS(=O)(=O)[C@H]1C[C@@H]1S(=O)(=O)[C@H]1Cc2[nH]ccc2CN1, C10H15N3O4S2

Harmonic vibrations (cm^-1): 20, 36, 40, 63, 80, 114, 141, 167, 204, 211, 216, 253, 265, 273, 290, 314, 330, 374, 399, 417, 459, 460, 481, 491, 509, 534, 554, 600, 632, 642, 649, 699, 718, 722, 733, 774, 848, 856, 860, 894, 911, 918, 926, 948, 971, 983, 1021, 1048, 1079, 1090, 1092, 1095, 1104, 1117, 1121, 1146, 1170, 1180, 1186, 1198, 1218, 1223, 1258, 1261, 1276, 1313, 1348, 1361, 1371, 1387, 1392, 1412, 1450, 1478, 1487, 1499, 1504, 1508, 1527, 1593, 1637, 3025, 3035, 3060, 3086, 3090, 3159, 3180, 3226, 3246, 3260, 3275, 3492, 3538, 3651, 3686
Zero-point energy: 701 kJ/mol
Entropy at 298.15 K (vibrations below 60 cm^-1 counted as 60): 567.2 J/(mol K)
Rotational constants (GHz): 0.558, 0.197, 0.164

34
C10H15N3O4S2
N 2.996 -2.701 -1.365
S 2.216 -2.900 0.067
O 0.818 -3.022 -0.200
O 2.923 -3.888 0.813
C 2.443 -1.355 0.860
C 3.676 -0.525 0.716
C 2.402 -0.104 0.039
S 1.488 1.235 0.709
O 1.783 2.420 -0.044
O 1.664 1.225 2.135
C -0.193 0.750 0.346
C -1.166 1.729 1.015
C -2.502 1.426 0.426
N -3.709 1.845 0.916
C -4.718 1.361 0.121
C -4.148 0.624 -0.888
C -2.738 0.670 -0.695
C -1.610 0.056 -1.469
N -0.317 0.648 -1.096
H 3.749 -3.367 -1.464
H 2.352 -2.716 -2.142
H 1.946 -1.342 1.821
H 3.981 0.016 1.599
H 4.457 -0.872 0.058
H 2.330 -0.179 -1.034
H -0.316 -0.249 0.771
H -0.854 2.757 0.810
H -1.148 1.584 2.096
H -3.838 2.416 1.730
H -5.747 1.581 0.336
H -4.683 0.116 -1.672
H -1.741 0.195 -2.542
H -1.547 -1.020 -1.289
H -0.250 1.584 -1.484